Conformers (computed, isolated molecules, atoms numbered as in the SMILES, hydrogens last, from a machine-learned potential, ±0.1 kcal/mol)

CSCCc1cccc(C#N)c1:

conformer  shape                                                  ΔE (kcal/mol)
1          C1-S2-C3-C4 91°; S2-C3-C4-C5 -63°; C3-C4-C5-C6 99°     0.00
2          C1-S2-C3-C4 -91°; S2-C3-C4-C5 63°; C3-C4-C5-C6 78°     0.16
3          C1-S2-C3-C4 72°; S2-C3-C4-C5 178°; C3-C4-C5-C6 -87°    0.38
4          C1-S2-C3-C4 72°; S2-C3-C4-C5 179°; C3-C4-C5-C6 87°     0.50
5          C1-S2-C3-C4 -180°; S2-C3-C4-C5 -180°; C3-C4-C5-C6 89°  0.65

CSCCc1cccc(C2CC2)c1:

conformer  shape                                                                     ΔE (kcal/mol)
1          C1-S2-C3-C4 89°; S2-C3-C4-C5 -63°; C3-C4-C5-C6 -76°; C8-C9-C10-C11 -147°  0.00
2          C1-S2-C3-C4 89°; S2-C3-C4-C5 -62°; C3-C4-C5-C6 -77°; C8-C9-C10-C11 35°    0.31
3          C1-S2-C3-C4 71°; S2-C3-C4-C5 178°; C3-C4-C5-C6 91°; C8-C9-C10-C11 36°     0.72
4          C1-S2-C3-C4 180°; S2-C3-C4-C5 -180°; C3-C4-C5-C6 -90°; C8-C9-C10-C11 35°  0.95
5          C1-S2-C3-C4 -89°; S2-C3-C4-C5 63°; C3-C4-C5-C6 75°; C8-C9-C10-C11 -51°    1.11

CSCCc1cccc(Cc2ccccc2)c1:

conformer  shape                                                                                          ΔE (kcal/mol)
1          C1-S2-C3-C4 91°; S2-C3-C4-C5 -60°; C3-C4-C5-C6 -80°; C8-C9-C10-C11 84°; C9-C10-C11-C12 -112°   0.00
2          C1-S2-C3-C4 -88°; S2-C3-C4-C5 61°; C3-C4-C5-C6 -104°; C8-C9-C10-C11 117°; C9-C10-C11-C12 118°  0.34
3          C1-S2-C3-C4 73°; S2-C3-C4-C5 -178°; C3-C4-C5-C6 -94°; C8-C9-C10-C11 116°; C9-C10-C11-C12 -48°  1.38
4          C1-S2-C3-C4 68°; S2-C3-C4-C5 179°; C3-C4-C5-C6 84°; C8-C9-C10-C11 -121°; C9-C10-C11-C12 57°    1.47
5          C1-S2-C3-C4 -71°; S2-C3-C4-C5 -179°; C3-C4-C5-C6 91°; C8-C9-C10-C11 -177°; C9-C10-C11-C12 87°  1.53

CSCCc1cccc(F)c1:

conformer  shape                                                  ΔE (kcal/mol)
1          C1-S2-C3-C4 90°; S2-C3-C4-C5 -64°; C3-C4-C5-C6 102°    0.00
2          C1-S2-C3-C4 -72°; S2-C3-C4-C5 -179°; C3-C4-C5-C6 88°   0.27
3          C1-S2-C3-C4 -179°; S2-C3-C4-C5 -180°; C3-C4-C5-C6 89°  0.52
4          C1-S2-C3-C4 68°; S2-C3-C4-C5 64°; C3-C4-C5-C6 75°      0.80
5          C1-S2-C3-C4 180°; S2-C3-C4-C5 -67°; C3-C4-C5-C6 99°    1.06